Six-legged bug cut from zinc oxide, Zn23O23, heated, 1.5 ps at each temperature, calculated

temperature (K)	bonds left from before heating	pieces	outcome
300	98%	1	bends but holds
700	92%	1	bends but holds
1100	91%	1	bends but holds
1600	83%	1	rearranges
2200	74%	1	rearranges

Stool cut from gold, Au42

Root-mean-square spreads of the atoms along three axes (Å): as cut 4.1 × 4.0 × 3.0, relaxed 3.6 × 2.4 × 2.0

Energy released: 38.2 eV, error not measured

Table cut from gold, Au30

Root-mean-square spreads of the atoms along three axes (Å): as cut 3.4 × 3.2 × 2.7, relaxed 2.9 × 2.5 × 1.8

Energy released: 26.7 eV, error not measured

Windmill cut from silver chloride, Ag19Cl19

Root-mean-square spreads of the atoms along three axes (Å): as cut 5.6 × 3.3 × 1.2, relaxed 3.5 × 2.3 × 2.1

Energy released: 17.2 eV, ±2%